# Bond dissociation enthalpy by substituent, calculated (gas phase, 298.15 K, from a machine-learned potential, ±0.4 kcal/mol)

substituent: molecule | product | bond dissociation enthalpy (kcal/mol)
- formyl: O=CC(=O)C=O | [CH]=O + O=[C]C=O | 65.8
- oxiranyl: O=CC(=O)C1CO1 | [CH]=O + O=[C]C1CO1 | 71.6
- 4-methoxyphenyl: COc1ccc(C(=O)C=O)cc1 | COc1ccc([C]=O)cc1 + [CH]=O | 71.7
- vinyl: C=CC(=O)C=O | C=C[C]=O + [CH]=O | 72.0
- hydroxymethyl: O=CC(=O)CO | [CH]=O + O=[C]CO | 73.5

- hydroxymethyl: C=CN1CCN(CO)CC1 | C=CN1[CH]CN(CO)CC1 + [H] | 86.0
- fluoro: C=CN1CCN(F)CC1 | C=CN1[CH]CN(F)CC1 + [H] | 92.2
- tert-butyl: C=CN1CCN(C(C)(C)C)CC1 | C=CN1[CH]CN(C(C)(C)C)CC1 + [H] | 92.2
- cyclopropyl: C=CN1CCN(C2CC2)CC1 | C=CN1[CH]CN(C2CC2)CC1 + [H] | 92.3
- methylthio: C=CN1CCN(SC)CC1 | C=CN1[CH]CN(SC)CC1 + [H] | 93.1

- H: CC([SiH3])CO | C[CH][SiH3] + [CH2]O | 81.7
- bromo: OCC([SiH3])CBr | [CH2]O + [SiH3][CH]CBr | 82.0
- aminomethyl: NCCC([SiH3])CO | NCC[CH][SiH3] + [CH2]O | 82.2
- hydroxy: OCC([SiH3])CO | [CH2]O + OC[CH][SiH3] | 83.4
- propynyl: CC#CCC([SiH3])CO | CC#CC[CH][SiH3] + [CH2]O | 83.9